**Calculated reaction enthalpies from bond strengths (isolated molecules, 298.15 K, bond dissociation enthalpies in kJ/mol, from a machine-learned potential, ±2 kJ/mol)**

CS(=O)(=O)NC(CO)C(=O)O + chloromethane (CCl) -> methane (C) + CS(=O)(=O)NC(Cl)(CO)C(=O)O; broken H-C in CS(=O)(=O)NC(CO)C(=O)O 358.7, C-Cl in chloromethane (CCl) 349.7; formed H-C in methane (C) 438.0, C-Cl in CS(=O)(=O)NC(Cl)(CO)C(=O)O 278.9; ΔH 708.4 - 716.9 = -8.5 kJ/mol